**Conformers (calculated, isolated molecules, atoms numbered as in the SMILES, hydrogens last, ±0.4 kJ/mol)**

**O=C(N[C@@H]1C[C@@H]2SCC[C@@H]2C[C@H]2CCSCC[C@H]21)c1ccccc1**

conformer: shape | relative energy (kJ/mol)
1: O1-C2-N3-C4 -5°; C2-N3-C4-C5 -76°; O1-C2-C19-C20 22° | 0.00
2: O1-C2-N3-C4 0°; C2-N3-C4-C5 -79°; O1-C2-C19-C20 157° | 1.13
3: O1-C2-N3-C4 1°; C2-N3-C4-C5 -135°; O1-C2-C19-C20 -24° | 3.03
4: O1-C2-N3-C4 0°; C2-N3-C4-C5 -116°; O1-C2-C19-C20 -23° | 3.16
5: O1-C2-N3-C4 1°; C2-N3-C4-C5 60°; O1-C2-C19-C20 155° | 8.91

**O=C(N[C@@H]1C[C@H]2SCC[C@H]2C[C@@H]2CCSCC[C@@H]21)c1ccccc1**

1: O1-C2-N3-C4 -9°; C2-N3-C4-C5 -127°; O1-C2-C19-C20 19° | 0.00
2: O1-C2-N3-C4 -4°; C2-N3-C4-C5 -155°; O1-C2-C19-C20 -154° | 3.12
3: O1-C2-N3-C4 -3°; C2-N3-C4-C5 -157°; O1-C2-C19-C20 -154° | 4.02
4: O1-C2-N3-C4 3°; C2-N3-C4-C5 -159°; O1-C2-C19-C20 -24° | 4.81
5: O1-C2-N3-C4 2°; C2-N3-C4-C5 39°; O1-C2-C19-C20 -151° | 6.40

**COc1ccc2c(C(F)(F)F)c[nH]c2c1**

1: C1-O2-C3-C4 179°; C6-C7-C8-F9 179° | 0.00
2: C1-O2-C3-C4 -1°; C6-C7-C8-F9 60° | 2.44

**Cc1ccccc1S(=O)(=O)c1c[nH]c(C(F)(F)C(F)(F)F)c1**

1: C6-C7-S8-O9 138°; C7-S8-C11-C12 -114°; N13-C14-C15-F16 -35°; C14-C15-C18-F19 -178° | 0.00
2: C6-C7-S8-O9 -6°; C7-S8-C11-C12 114°; N13-C14-C15-F16 -34°; C14-C15-C18-F19 -178° | 0.39
3: C6-C7-S8-O9 139°; C7-S8-C11-C12 -115°; N13-C14-C15-F16 32°; C14-C15-C18-F19 178° | 0.41
4: C6-C7-S8-O9 134°; C7-S8-C11-C12 81°; N13-C14-C15-F16 28°; C14-C15-C18-F19 -61° | 2.15

**C1C[C@H]2Nc3nsnc3[C@@H]12**

1: differs in other angles | 0.00
2: differs in other angles | 4.40

**COC(=O)C/N=C(/CCO)OC**

1: C1-O2-C3-O4 -1°; O2-C3-C5-N6 172°; C3-C5-N6-C7 71°; N6-C7-C8-C9 5°; C7-C8-C9-O10 -62°; hydrogen bond O10-H···N6 2.07 Å | 0.00
2: C1-O2-C3-O4 0°; O2-C3-C5-N6 176°; C3-C5-N6-C7 72°; N6-C7-C8-C9 -4°; C7-C8-C9-O10 64°; hydrogen bond O10-H···N6 2.10 Å | 1.40
3: C1-O2-C3-O4 1°; O2-C3-C5-N6 18°; C3-C5-N6-C7 66°; N6-C7-C8-C9 6°; C7-C8-C9-O10 -62°; hydrogen bond O10-H···N6 2.07 Å | 5.59
4: C1-O2-C3-O4 0°; O2-C3-C5-N6 174°; C3-C5-N6-C7 72°; N6-C7-C8-C9 0°; C7-C8-C9-O10 -177° | 17.62
5: C1-O2-C3-O4 0°; O2-C3-C5-N6 173°; C3-C5-N6-C7 74°; N6-C7-C8-C9 89°; C7-C8-C9-O10 177° | 20.70